Computed conformers of ClCCC[C@@H](Cl)c1ccc(Cl)cc1 (isolated molecules, atoms numbered as in the SMILES, hydrogens last, machine-learned potential, ±0.004 eV)

| conformer | shape | ΔE (eV) |
| --- | --- | --- |
| 1 | Cl1-C2-C3-C4 56°; C2-C3-C4-C5 51°; C3-C4-C5-Cl6 57°; C4-C5-C7-C8 -62° | 0.000 |
| 2 | Cl1-C2-C3-C4 -55°; C2-C3-C4-C5 -54°; C3-C4-C5-Cl6 -179°; C4-C5-C7-C8 -53° | 0.030 |
| 3 | Cl1-C2-C3-C4 -64°; C2-C3-C4-C5 -178°; C3-C4-C5-Cl6 177°; C4-C5-C7-C8 124° | 0.032 |
| 4 | Cl1-C2-C3-C4 65°; C2-C3-C4-C5 177°; C3-C4-C5-Cl6 63°; C4-C5-C7-C8 119° | 0.042 |
| 5 | Cl1-C2-C3-C4 60°; C2-C3-C4-C5 80°; C3-C4-C5-Cl6 174°; C4-C5-C7-C8 -57° | 0.051 |